Reaction enthalpies from bond strengths (calculated, gas phase, 298.15 K, bond dissociation enthalpies in kcal/mol, from a machine-learned potential, ±0.6 kcal/mol)

CN(C)c1cccnc1Cc1ccccc1 + C -> Cc1cccnc1Cc1ccccc1 + CNC: ΔH 0.0 kcal/mol
  broken: C-N in CN(C)c1cccnc1Cc1ccccc1 93.2, C-H in C 104.7
  formed: C-C in Cc1cccnc1Cc1ccccc1 104.1, N-H in CNC 93.8